Conformers, calculated (isolated molecules, atoms numbered as in the SMILES, hydrogens last, ±0.4 kJ/mol)

**C[C@@]12CC[C@H]1CCCC[C@@H]2NC(=O)c1cscn1**

conformer: shape, ΔE (kJ/mol)
1: C9-C10-N11-C12 138°; C10-N11-C12-O13 1°; N11-C12-C14-C15 180°, 0.00
2: C9-C10-N11-C12 159°; C10-N11-C12-O13 -1°; N11-C12-C14-C15 -180°, 1.29
3: C9-C10-N11-C12 84°; C10-N11-C12-O13 4°; N11-C12-C14-C15 -179°, 2.35
4: C9-C10-N11-C12 93°; C10-N11-C12-O13 4°; N11-C12-C14-C15 179°, 8.41
5: C9-C10-N11-C12 86°; C10-N11-C12-O13 2°; N11-C12-C14-C15 -178°, 23.43

**C[C@@]12CC[C@H]1CCCC[C@H]2NC(=O)c1cscn1**

1: C9-C10-N11-C12 -138°; C10-N11-C12-O13 1°; N11-C12-C14-C15 -180°, 0.00
2: C9-C10-N11-C12 -162°; C10-N11-C12-O13 0°; N11-C12-C14-C15 -179°, 10.23
3: C9-C10-N11-C12 45°; C10-N11-C12-O13 -2°; N11-C12-C14-C15 179°; hydrogen bond N11-H···N18 2.20 Å, 12.61
4: C9-C10-N11-C12 -137°; C10-N11-C12-O13 2°; N11-C12-C14-C15 179°, 14.05

**C[C@@]12CCC[C@@H](C(F)F)[C@@H]1CC2**

1: C5-C6-C7-F8 -56°, 0.00
2: C5-C6-C7-F8 178°, 5.10
3: C5-C6-C7-F8 61°, 8.48

**C[C@@]12CCC[C@H](C(F)F)[C@@H]1CC2**

1: C5-C6-C7-F8 176°; C1 on C2 axial; C12 on C2 axial; C7 on C6 equatorial; C11 on C10 axial, 0.00
2: C5-C6-C7-F8 61°, 14.69
3: C5-C6-C7-F8 -61°, 18.62
4: C5-C6-C7-F8 160°, 25.18
5: C5-C6-C7-F8 -73°, 28.97